## Calculated electron affinities of radicals (gas phase, 298.15 K, from a machine-learned potential, ±0.6 kcal/mol)

radical	anion	electron affinity (kcal/mol)
[NH]c1ccc(-c2ccc(-c3ccco3)o2)cc1	[NH-]c1ccc(-c2ccc(-c3ccco3)o2)cc1	45.6